Vibrations (calculated, gas phase, harmonic)

C=CCC/C(C=O)=N\C, C7H11NO:

Frequencies (harmonic, cm-1): 36, 62, 81, 100, 122, 157, 224, 306, 327, 363, 422, 491, 582, 628, 647, 790, 847, 937, 944, 984, 1011, 1021, 1040, 1050, 1122, 1137, 1154, 1226, 1269, 1305, 1318, 1338, 1374, 1380, 1435, 1459, 1482, 1490, 1500, 1516, 1695, 1699, 1756, 2986, 3031, 3032, 3068, 3077, 3110, 3114, 3122, 3142, 3150, 3237
Zero-point energy: 4.581 eV
Entropy at 298.15 K (vibrations below 60 cm^-1 counted as 60): 426.6 J/(mol K)
Rotational constants (GHz): 2.087, 1.012, 0.715

C=CCC/C(F)=N\C, C6H10FN:

Frequencies (harmonic, cm-1): 36, 60, 76, 107, 193, 269, 293, 362, 429, 461, 559, 623, 696, 772, 848, 926, 941, 1000, 1022, 1031, 1098, 1135, 1141, 1154, 1186, 1263, 1275, 1325, 1356, 1373, 1450, 1462, 1488, 1496, 1498, 1521, 1695, 1796, 3035, 3046, 3070, 3096, 3110, 3120, 3132, 3142, 3150, 3238
Zero-point energy: 4.126 eV
Entropy at 298.15 K (vibrations below 60 cm^-1 counted as 60): 400.6 J/(mol K)
Rotational constants (GHz): 2.730, 1.401, 1.068

CC#C/C(CCCl)=N\C, C7H10ClN:

Frequencies (harmonic, cm-1): 23, 42, 65, 84, 95, 116, 173, 254, 287, 291, 321, 370, 464, 595, 634, 687, 779, 811, 962, 1042, 1052, 1054, 1058, 1086, 1124, 1161, 1181, 1266, 1288, 1317, 1363, 1419, 1438, 1483, 1489, 1490, 1496, 1500, 1501, 1677, 2288, 3023, 3051, 3062, 3092, 3105, 3114, 3127, 3130, 3132, 3159
Zero-point energy: 4.204 eV
Entropy at 298.15 K (vibrations below 60 cm^-1 counted as 60): 451.8 J/(mol K)
Rotational constants (GHz): 1.621, 0.679, 0.497